# Isomers of C12H14N2O3, computed (isolated molecules, 298.15 K, machine-learned potential, ±0.3 kcal/mol)

| isomer | ΔH relative to the lowest isomer listed (kcal/mol) |
| --- | --- |
| CN(C)CC(=O)/C=C/c1ccc([N+](=O)[O-])cc1 | 0.0 |
| CN(C)CC(=O)/C=C\c1ccc([N+](=O)[O-])cc1 | 5.1 |